Distorted molecules: calculated positions (Å) and forces (eV/Å, ±0.009); atoms in the order of the SMILES, hydrogens last

O=C=C(C[SiH3])c1ccco1

Energy above the relaxed shape: 1.077 eV

atom x y z Fx Fy Fz
O1 -3.012 0.381 -1.689 0.012 0.001 0.010
C2 -2.107 0.283 -0.967 0.009 0.005 0.018
C3 -1.099 0.149 -0.120 -0.015 -0.005 -0.014
C4 -1.256 -0.697 1.125 -0.009 -0.003 -0.007
Si5 -0.491 -2.408 0.941 -0.007 0.003 0.016
C6 0.161 0.806 -0.401 0.046 0.007 -0.007
C7 1.332 0.869 0.290 0.168 -0.022 0.140
C8 2.215 1.675 -0.503 4.198 1.112 0.949
C9 1.516 2.037 -1.603 0.273 0.138 -0.081
O10 0.255 1.513 -1.560 0.032 -0.003 0.031
H11 -0.819 -0.162 1.970 0.004 0.003 0.014
H12 -2.314 -0.824 1.362 0.003 0.004 -0.006
H13 -0.614 -3.146 2.215 0.000 0.000 -0.006
H14 0.932 -2.308 0.574 0.010 0.003 -0.003
H15 -1.219 -3.135 -0.117 0.000 -0.005 -0.006
H16 1.546 0.399 1.232 -0.001 -0.008 0.020
H17 3.535 2.025 -0.212 -4.725 -1.238 -1.064
H18 1.746 2.627 -2.469 0.002 0.009 -0.002

CC(C)[C@H]1C=C[C@@H](C)C=C1

Energy above the relaxed shape: 0.478 eV

atom x y z Fx Fy Fz
C1 1.500 1.345 -0.391 -1.563 -1.041 0.602
C2 1.634 0.460 0.857 0.252 -1.063 -1.413
C3 1.754 1.268 2.111 0.529 0.696 -0.427
C4 0.519 -0.611 0.941 -1.647 1.389 0.708
C5 -0.879 0.015 1.057 3.061 1.671 3.703
C6 -1.876 -0.148 0.272 -2.346 -0.906 -2.796
C7 -1.818 -1.028 -0.962 0.385 -1.199 0.984
C8 -2.094 -0.236 -2.230 2.357 -2.074 -1.182
C9 -0.484 -1.804 -1.008 -0.464 1.042 -0.055
C10 0.531 -1.568 -0.158 -0.080 -0.985 -1.227
H11 0.572 1.909 -0.296 0.073 0.306 -0.053
H12 2.324 1.996 -0.471 0.949 0.822 -0.223
H13 1.380 0.740 -1.288 0.257 -0.018 -0.041
H14 2.544 -0.155 0.685 -0.139 0.418 0.414
H15 2.635 1.905 2.012 -0.017 0.057 0.200
H16 0.905 1.927 2.261 -0.178 -0.009 0.030
H17 1.888 0.642 2.964 0.018 -0.387 0.703
H18 0.695 -1.122 1.886 0.094 -0.276 0.163
H19 -1.004 0.717 1.943 0.151 -0.943 -1.125
H20 -2.818 0.366 0.422 0.011 0.045 0.154
H21 -2.594 -1.825 -0.855 0.214 0.593 -0.132
H22 -3.031 0.213 -2.197 -1.601 0.858 -0.084
H23 -2.024 -0.969 -3.104 -0.314 1.096 0.932
H24 -1.291 0.494 -2.372 -0.301 0.072 -0.004
H25 -0.396 -2.509 -1.837 0.151 0.067 0.331
H26 1.451 -2.120 -0.270 0.148 -0.230 -0.162